**Geometry, computed (gas phase, Å, at the energy minimum)**

CN(C)CC(=O)O/N=C/c1ccc(C#N)cc1, C12H13N3O2:

30
C12H13N3O2
H 5.205 -2.892 -0.172
H 4.532 -1.906 1.124
N 4.272 -1.146 -0.799
H -5.010 -0.815 0.274
H 4.115 -0.684 -2.826
C 4.356 -2.273 0.114
C -3.004 2.394 1.051
H 3.455 -2.897 0.117
H 4.971 -2.180 -2.458
C -2.337 1.245 0.627
N -0.255 0.243 0.094
H 3.576 0.206 0.614
C -3.065 0.083 0.347
C -6.530 1.224 1.061
H 3.406 0.725 -1.049
H 3.201 -2.135 -2.363
C 4.117 -1.564 -2.183
O 1.121 0.524 0.041
H -2.540 -0.803 0.021
H -4.906 3.282 1.522
N -7.682 1.216 1.182
C -0.880 1.285 0.488
C -4.385 2.394 1.195
C -5.103 1.234 0.913
H -2.442 3.292 1.268
H -0.351 2.205 0.723
C -4.440 0.077 0.489
C 1.864 -0.561 -0.370
O 1.410 -1.627 -0.653
C 3.328 -0.143 -0.391

Rotational constants (GHz): 2.080, 0.133, 0.128

CN(C)CC(=O)O/N=C\c1ccco1, C9H12N2O3:

26
C9H12N2O3
H 1.567 2.343 -0.651
H -0.102 -0.991 3.883
C 1.855 1.295 -0.755
N 0.816 0.596 -1.486
C 2.091 0.769 0.647
C 0.533 1.298 -2.727
H -3.769 -0.766 -0.059
H -4.310 -1.775 2.421
H 1.408 -1.303 -0.831
O 3.147 0.762 1.201
C -3.413 -1.355 2.003
C -1.320 -0.736 2.118
C -0.094 -0.616 2.868
O -2.346 -1.301 2.831
N 1.035 -0.124 2.505
C -3.105 -0.846 0.783
H 1.418 1.376 -3.376
H 0.176 2.303 -2.507
C -1.740 -0.439 0.850
H -1.140 0.007 0.076
H -0.244 0.766 -3.273
H 0.431 -1.288 -2.298
H 2.829 1.265 -1.262
O 0.911 0.344 1.178
H 2.141 -0.813 -2.374
C 1.226 -0.772 -1.764

Rotational constants (GHz): 1.053, 0.452, 0.337

CN(C)CC(=O)O/N=C/c1ccncc1, C10H13N3O2:

28
C10H13N3O2
H -4.430 -1.449 0.211
N -3.220 -1.371 1.908
C 2.746 0.593 -1.551
C -4.280 -0.814 1.084
H 1.606 2.408 -1.343
H -2.707 0.422 2.952
H 4.165 -0.985 -1.936
H 5.799 0.545 -3.003
H -1.311 -2.183 1.828
C 3.944 0.070 -2.027
C -2.005 -1.635 1.188
H -2.219 -2.282 0.334
C -3.015 -0.614 3.131
H -5.204 -0.811 1.660
H -4.076 0.208 0.747
C 2.522 1.962 -1.700
H -3.944 -0.606 3.699
C 3.501 2.728 -2.311
C 1.774 -0.297 -0.912
N 4.659 2.237 -2.773
H 3.356 3.792 -2.439
O -0.081 -0.862 0.095
H 2.006 -1.356 -0.823
O -1.609 0.719 0.688
C -1.260 -0.420 0.650
C 4.860 0.928 -2.626
H -2.254 -1.107 3.736
N 0.677 0.181 -0.468

Rotational constants (GHz): 2.418, 0.190, 0.182

CN(C)CC(=O)O/N=C\c1ccncc1, C10H13N3O2:

28
C10H13N3O2
C -1.962 0.220 2.088
N -2.335 0.835 3.212
H 1.709 -1.450 -0.094
H 0.534 -2.748 0.119
H 0.146 -0.276 -3.185
H -0.139 -3.137 -2.809
H -2.514 -0.676 1.835
C -0.939 0.649 1.250
N 0.154 -1.484 -1.496
H -0.123 3.362 3.095
H 1.746 -2.860 -1.175
C 0.875 2.426 0.864
C 1.596 0.506 -1.878
C 0.865 -0.682 -2.470
H -0.708 0.086 0.360
C -0.628 2.460 2.775
C 1.089 -2.174 -0.621
C -0.705 -2.442 -2.172
H -1.247 -3.025 -1.429
C -1.665 1.943 3.537
O 2.602 0.977 -2.311
H -1.428 -1.915 -2.791
C -0.240 1.811 1.599
N 1.477 2.119 -0.225
O 0.900 0.972 -0.798
H 1.612 -1.253 -3.039
H 1.296 3.319 1.311
H -1.971 2.438 4.449

Rotational constants (GHz): 0.955, 0.379, 0.286

COC(=O)/C=N/OC(=O)CC(C)=O, C7H9NO5:

22
C7H9NO5
C 1.777 2.055 0.257
O 0.280 -1.539 1.730
O 1.780 -1.666 3.336
H 1.314 1.558 -0.598
C 1.506 1.225 1.475
H -1.755 -1.938 0.537
H 1.349 3.045 0.379
H -4.131 -0.950 -3.009
H 2.848 2.123 0.067
C -3.187 -0.455 -2.819
C 1.473 -1.139 2.314
C -1.506 -0.552 -1.210
H -3.328 0.615 -2.694
O 0.745 1.558 2.352
N 0.020 -0.863 0.547
C 2.263 -0.096 1.574
O -0.868 0.279 -1.799
H 3.176 0.068 2.146
H 2.525 -0.454 0.581
O -2.692 -1.029 -1.601
C -1.105 -1.211 0.065
H -2.484 -0.633 -3.628

Rotational constants (GHz): 1.398, 0.430, 0.355

COC(=O)/C=N\OC(=O)CC(C)=O, C7H9NO5:

22
C7H9NO5
H 2.604 -0.202 2.122
C 0.465 -0.309 1.809
H -0.951 1.174 2.394
H 0.257 1.734 1.213
O 3.083 0.979 -0.104
H -2.242 -1.529 -0.166
C 0.091 1.119 2.098
O 1.223 -0.133 -0.804
C 1.905 -0.551 1.365
O -0.318 -1.224 1.914
H 2.033 -1.618 1.198
C -2.618 -0.588 -0.558
C -0.960 -0.386 -2.180
H 0.726 1.515 2.891
O -1.328 -1.388 -2.732
H 0.190 0.831 -3.658
N 1.324 0.546 -2.039
C 2.201 0.204 0.092
O -1.528 0.170 -1.115
H -3.371 -0.772 -1.318
C 0.223 0.402 -2.666
H -3.012 0.025 0.243

Rotational constants (GHz): 1.040, 0.681, 0.476